Computed electron affinities of radicals (isolated molecules, 298.15 K, from a machine-learned potential, ±0.5 kcal/mol)

radical: anion; electron affinity (kcal/mol)
[C]#CCC=CC1CC1CCl: [C-]#CCC=CC1CC1CCl; 72.3